Calculated effects of one substituent (gas phase, 298.15 K, from a machine-learned potential, ±0.5 kcal/mol):

**Addition of bromine to the C=C bond with BrBr**

| substituent | molecule | product | reaction enthalpy (kcal/mol) |
| --- | --- | --- | --- |
| H | C=CCOC(=O)CC=O | O=CCC(=O)OCC(Br)CBr | -29.0 |
| 4-aminophenyl | C=CC(OC(=O)CC=O)c1ccc(N)cc1 | Nc1ccc(C(OC(=O)CC=O)C(Br)CBr)cc1 | -29.0 |
| fluoromethyl | C=CC(CF)OC(=O)CC=O | O=CCC(=O)OC(CF)C(Br)CBr | -28.9 |
| 2-oxopropyl | C=CC(CC(C)=O)OC(=O)CC=O | CC(=O)CC(OC(=O)CC=O)C(Br)CBr | -27.9 |
| hydroxy | C=CC(O)OC(=O)CC=O | O=CCC(=O)OC(O)C(Br)CBr | -27.8 |
| bromo | C=CC(Br)OC(=O)CC=O | O=CCC(=O)OC(Br)C(Br)CBr | -27.1 |
| methoxycarbonyl | C=CC(OC(=O)CC=O)C(=O)OC | COC(=O)C(OC(=O)CC=O)C(Br)CBr | -26.8 |
| dimethylamino | C=CC(OC(=O)CC=O)N(C)C | CN(C)C(OC(=O)CC=O)C(Br)CBr | -26.8 |

**Bond dissociation enthalpy**

| substituent | molecule | product | bond dissociation enthalpy (kcal/mol) |
| --- | --- | --- | --- |
| methoxy | COCS(=O)(=O)NCC(F)(F)F | CO[CH]S(=O)(=O)NCC(F)(F)F + [H] | 95.4 |
| formyl | O=CCS(=O)(=O)NCC(F)(F)F | O=C[CH]S(=O)(=O)NCC(F)(F)F + [H] | 95.5 |
| acetyl | CC(=O)CS(=O)(=O)NCC(F)(F)F | CC(=O)[CH]S(=O)(=O)NCC(F)(F)F + [H] | 96.3 |
| methoxycarbonyl | COC(=O)CS(=O)(=O)NCC(F)(F)F | COC(=O)[CH]S(=O)(=O)NCC(F)(F)F + [H] | 98.4 |
| carboxy | O=C(O)CS(=O)(=O)NCC(F)(F)F | O=C(O)[CH]S(=O)(=O)NCC(F)(F)F + [H] | 98.5 |
| fluoro | O=S(=O)(CF)NCC(F)(F)F | O=S(=O)([CH]F)NCC(F)(F)F + [H] | 99.8 |
| ethyl | CCCS(=O)(=O)NCC(F)(F)F | CC[CH]S(=O)(=O)NCC(F)(F)F + [H] | 100.1 |
| H | CS(=O)(=O)NCC(F)(F)F | [CH2]S(=O)(=O)NCC(F)(F)F + [H] | 104.0 |

**Proton affinity**

| substituent | molecule | product | proton affinity (kcal/mol) |
| --- | --- | --- | --- |
| H | COC(=O)C(=O)C=O | COC(=O)C(=[OH+])C=O | 175.2 |
| methoxy | COC(=O)C(=O)C(=O)OC | COC(=O)C(=[OH+])C(=O)OC | 182.8 |
| silyl | COC(=O)C(=O)C(=O)[SiH3] | COC(=O)C(=[OH+])C(=O)[SiH3] | 183.1 |
| acetyl | COC(=O)C(=O)C(=O)C(C)=O | COC(=O)C(=[OH+])C(=O)C(C)=O | 184.5 |
| isopropyl | COC(=O)C(=O)C(=O)C(C)C | COC(=O)C(=[OH+])C(=O)C(C)C | 185.4 |
| dimethylphosphino | COC(=O)C(=O)C(=O)P(C)C | COC(=O)C(=[OH+])C(=O)P(C)C | 189.5 |